**Computed enthalpies of isomers (isolated molecules, 298.15 K)**

C7H12NO3P (±0.01 eV)

isomer: enthalpy above the lowest of these (eV)
- CP(C)[C@@H]1NC(=O)[C@H]1CC(=O)O: 0.000
- CP(C)[C@@H]1NC(=O)[C@@H]1CC(=O)O: 0.022

C8H11NO (±0.02 eV)

- N#C[C@@H]1CO[C@@H](C2CC2)C1: 0.027
- C#CC1CCN(C=O)CC1: 0.000

C7H11NO2 (±0.02 eV)

- CC(=O)[C@@H](C=O)/C=C/CN: 0.494
- CO[C@@H]1[C@H](O)CC[C@H]1C#N: 0.097
- C=C[C@@H](O/C=C/C)C(N)=O: 0.343
- CC(=O)C[C@@H](C=O)/C=C\N: 0.000

C5H8O4 (±0.008 eV)

- CO[C@@H]1C[C@H](O)OC1=O: 0.000
- CO[C@@H]1C[C@@H](O)OC1=O: 0.021

C6H7F3O3S (±0.02 eV)

- CS(=O)(=O)CC=C=COC(F)(F)F: 0.655
- CS(=O)(=O)C=C=CCOC(F)(F)F: 0.677
- C=C(/C=C/OC(F)(F)F)S(C)(=O)=O: 0.000

C15H26N2OS (±0.013 eV)

- O=C(N[C@@H]1SC[C@H]2CCC[C@@H]21)C1CCCNCCC1: 0.127
- O=C(N[C@@H]1SC[C@@H]2CCC[C@@H]21)C1CCCNCCC1: 0.069
- O=C(N[C@@H]1SC[C@H]2CCC[C@H]21)C1CCCNCCC1: 0.000
- O=C(N[C@@H]1SC[C@@H]2CCC[C@H]21)C1CCCNCCC1: 0.183

C9H15ClO2 (±0.01 eV)

- C=C[C@@H]1O[C@@H](CCO)CC[C@@H]1Cl: 0.140
- C=C[C@@H]1O[C@H](CCO)CC[C@@H]1Cl: 0.097
- C=C[C@@H]1O[C@H](CCO)CC[C@H]1Cl: 0.000
- C=C[C@@H]1O[C@@H](CCO)CC[C@H]1Cl: 0.161

C9H16FN7O4S (±0.014 eV)

- CNc1cnc(NS(=O)(=O)[C@@]2(O)CCN[C@@](F)(OC)N2)nn1: 0.000
- CNc1cnc(NS(=O)(=O)[C@@]2(O)CCN[C@](F)(OC)N2)nn1: 0.178